## Bond dissociation enthalpy by substituent, calculated (isolated molecules, 298.15 K, from a machine-learned potential, ±0.02 eV)

{"substituent": "bromo", "molecule": "OC(Br)CCl", "product": "OC(Br)[CH]Cl + [H]", "bond_dissociation_enthalpy_ev": 4.173}
{"substituent": "methylthio", "molecule": "CSC(O)CCl", "product": "CSC(O)[CH]Cl + [H]", "bond_dissociation_enthalpy_ev": 4.250}
{"substituent": "aminomethyl", "molecule": "NCC(O)CCl", "product": "NCC(O)[CH]Cl + [H]", "bond_dissociation_enthalpy_ev": 4.260}
{"substituent": "silyl", "molecule": "OC([SiH3])CCl", "product": "OC([SiH3])[CH]Cl + [H]", "bond_dissociation_enthalpy_ev": 4.273}
{"substituent": "chloromethyl", "molecule": "OC(CCl)CCl", "product": "OC([CH]Cl)CCl + [H]", "bond_dissociation_enthalpy_ev": 4.293}
{"substituent": "H", "molecule": "OCCCl", "product": "OC[CH]Cl + [H]", "bond_dissociation_enthalpy_ev": 4.299}
{"substituent": "methoxymethyl", "molecule": "COCC(O)CCl", "product": "COCC(O)[CH]Cl + [H]", "bond_dissociation_enthalpy_ev": 4.301}
{"substituent": "methyl", "molecule": "CC(O)CCl", "product": "CC(O)[CH]Cl + [H]", "bond_dissociation_enthalpy_ev": 4.309}
{"substituent": "4-nitrophenyl", "molecule": "O=[N+]([O-])c1ccc(C(O)CCl)cc1", "product": "O=[N+]([O-])c1ccc(C(O)[CH]Cl)cc1 + [H]", "bond_dissociation_enthalpy_ev": 4.319}
{"substituent": "hydroxymethyl", "molecule": "OCC(O)CCl", "product": "OCC(O)[CH]Cl + [H]", "bond_dissociation_enthalpy_ev": 4.319}
{"substituent": "methoxy", "molecule": "COC(O)CCl", "product": "COC(O)[CH]Cl + [H]", "bond_dissociation_enthalpy_ev": 4.336}

{"substituent": "amino", "molecule": "CC(=O)CCC(N)=O", "product": "CC(=O)[CH]CC(N)=O + [H]", "bond_dissociation_enthalpy_ev": 3.961}
{"substituent": "phenyl", "molecule": "CC(=O)CCC(=O)c1ccccc1", "product": "CC(=O)[CH]CC(=O)c1ccccc1 + [H]", "bond_dissociation_enthalpy_ev": 4.035}
{"substituent": "4-cyanophenyl", "molecule": "CC(=O)CCC(=O)c1ccc(C#N)cc1", "product": "CC(=O)[CH]CC(=O)c1ccc(C#N)cc1 + [H]", "bond_dissociation_enthalpy_ev": 4.035}
{"substituent": "4-pyridyl", "molecule": "CC(=O)CCC(=O)c1ccncc1", "product": "CC(=O)[CH]CC(=O)c1ccncc1 + [H]", "bond_dissociation_enthalpy_ev": 4.041}
{"substituent": "dimethylamino", "molecule": "CC(=O)CCC(=O)N(C)C", "product": "CC(=O)[CH]CC(=O)N(C)C + [H]", "bond_dissociation_enthalpy_ev": 4.057}
{"substituent": "H", "molecule": "CC(=O)CCC=O", "product": "CC(=O)[CH]CC=O + [H]", "bond_dissociation_enthalpy_ev": 4.061}
{"substituent": "ethyl", "molecule": "CCC(=O)CCC(C)=O", "product": "CCC(=O)C[CH]C(C)=O + [H]", "bond_dissociation_enthalpy_ev": 4.065}
{"substituent": "methoxy", "molecule": "COC(=O)CCC(C)=O", "product": "COC(=O)C[CH]C(C)=O + [H]", "bond_dissociation_enthalpy_ev": 4.066}
{"substituent": "hydroxy", "molecule": "CC(=O)CCC(=O)O", "product": "CC(=O)[CH]CC(=O)O + [H]", "bond_dissociation_enthalpy_ev": 4.067}
{"substituent": "fluoromethyl", "molecule": "CC(=O)CCC(=O)CF", "product": "CC(=O)[CH]CC(=O)CF + [H]", "bond_dissociation_enthalpy_ev": 4.084}
{"substituent": "2-hydroxyethyl", "molecule": "CC(=O)CCC(=O)CCO", "product": "CC(=O)[CH]CC(=O)CCO + [H]", "bond_dissociation_enthalpy_ev": 4.085}
{"substituent": "dimethylphosphino", "molecule": "CC(=O)CCC(=O)P(C)C", "product": "CC(=O)[CH]CC(=O)P(C)C + [H]", "bond_dissociation_enthalpy_ev": 4.088}
{"substituent": "bromo", "molecule": "CC(=O)CCC(=O)Br", "product": "CC(=O)[CH]CC(=O)Br + [H]", "bond_dissociation_enthalpy_ev": 4.090}
{"substituent": "acetoxy", "molecule": "CC(=O)CCC(=O)OC(C)=O", "product": "CC(=O)[CH]CC(=O)OC(C)=O + [H]", "bond_dissociation_enthalpy_ev": 4.096}
{"substituent": "cyano", "molecule": "CC(=O)CCC(=O)C#N", "product": "CC(=O)[CH]CC(=O)C#N + [H]", "bond_dissociation_enthalpy_ev": 4.101}

{"substituent": "amino", "molecule": "COC(=O)C(N)CN", "product": "COC(=O)C([NH])CN + [H]", "bond_dissociation_enthalpy_ev": 4.376}
{"substituent": "H", "molecule": "COC(=O)C(C)N", "product": "COC(=O)C(C)[NH] + [H]", "bond_dissociation_enthalpy_ev": 4.389}
{"substituent": "difluoromethyl", "molecule": "COC(=O)C(N)CC(F)F", "product": "COC(=O)C([NH])CC(F)F + [H]", "bond_dissociation_enthalpy_ev": 4.409}
{"substituent": "4-chlorophenyl", "molecule": "COC(=O)C(N)Cc1ccc(Cl)cc1", "product": "COC(=O)C([NH])Cc1ccc(Cl)cc1 + [H]", "bond_dissociation_enthalpy_ev": 4.410}
{"substituent": "ethynyl", "molecule": "C#CCC(N)C(=O)OC", "product": "C#CCC([NH])C(=O)OC + [H]", "bond_dissociation_enthalpy_ev": 4.434}
{"substituent": "fluoromethyl", "molecule": "COC(=O)C(N)CCF", "product": "COC(=O)C([NH])CCF + [H]", "bond_dissociation_enthalpy_ev": 4.445}